# Conformers (calculated, gas phase, atoms numbered as in the SMILES, hydrogens last, machine-learned potential, ±0.4 kJ/mol)

## C=Cc1ncn(P(C)C)c1C(F)F

conformer: shape, ΔE (kJ/mol)
- 1: C1-C2-C3-N4 0°; C5-N6-P7-C8 111°; N6-C10-C11-F12 55°, 0.00
- 2: C1-C2-C3-N4 0°; C5-N6-P7-C8 -51°; N6-C10-C11-F12 59°, 1.44
- 3: C1-C2-C3-N4 142°; C5-N6-P7-C8 113°; N6-C10-C11-F12 42°, 4.56
- 4: C1-C2-C3-N4 1°; C5-N6-P7-C8 -148°; N6-C10-C11-F12 67°, 8.55
- 5: C1-C2-C3-N4 -148°; C5-N6-P7-C8 117°; N6-C10-C11-F12 -32°, 10.42

## O=C(O)N1CC[C@@H]2CC[C@@H]2[C@@H]1CN[C@H]1CCCCC[C@@H]2CNC[C@H]21

- 1: O1-C2-O3-H25 -3°; O1-C2-N4-C5 -11°; C10-C11-C12-N13 -169°; C11-C12-N13-C14 -178°; C12-N13-C14-C15 81°, 0.00
- 2: O1-C2-O3-H25 -3°; O1-C2-N4-C5 -11°; C10-C11-C12-N13 -170°; C11-C12-N13-C14 -176°; C12-N13-C14-C15 87°, 0.34
- 3: O1-C2-O3-H25 -159°; O1-C2-N4-C5 2°; C10-C11-C12-N13 -177°; C11-C12-N13-C14 -158°; C12-N13-C14-C15 168°; hydrogen bond O3-H···N13 1.73 Å, 2.04
- 4: O1-C2-O3-H25 0°; O1-C2-N4-C5 -167°; C10-C11-C12-N13 63°; C11-C12-N13-C14 164°; C12-N13-C14-C15 167°, 11.69
- 5: O1-C2-O3-H25 0°; O1-C2-N4-C5 9°; C10-C11-C12-N13 53°; C11-C12-N13-C14 67°; C12-N13-C14-C15 52°, 12.17

## O=C(O)N1CC[C@@H]2CC[C@H]2[C@@H]1CN[C@@H]1CCCCC[C@@H]2CNC[C@@H]21

- 1: O1-C2-O3-H25 -1°; O1-C2-N4-C5 1°; C10-C11-C12-N13 -55°; C11-C12-N13-C14 -146°; C12-N13-C14-C15 -64°, 0.00
- 2: O1-C2-O3-H25 -1°; O1-C2-N4-C5 179°; C10-C11-C12-N13 156°; C11-C12-N13-C14 168°; C12-N13-C14-C15 -146°; hydrogen bond N13-H···O1 2.16 Å, 1.21
- 3: O1-C2-O3-H25 -1°; O1-C2-N4-C5 2°; C10-C11-C12-N13 59°; C11-C12-N13-C14 -170°; C12-N13-C14-C15 -60°, 4.06
- 4: O1-C2-O3-H25 2°; O1-C2-N4-C5 172°; C10-C11-C12-N13 179°; C11-C12-N13-C14 169°; C12-N13-C14-C15 -168°, 10.01
- 5: O1-C2-O3-H25 -1°; O1-C2-N4-C5 1°; C10-C11-C12-N13 68°; C11-C12-N13-C14 -92°; C12-N13-C14-C15 -55°, 16.08

## O=C(O)N1CC[C@@H]2CC[C@H]2[C@@H]1CN[C@@H]1CCCCC[C@H]2CNC[C@@H]21

- 1: O1-C2-O3-H25 0°; O1-C2-N4-C5 178°; C10-C11-C12-N13 67°; C11-C12-N13-C14 163°; C12-N13-C14-C15 50°, 0.00
- 2: O1-C2-O3-H25 154°; O1-C2-N4-C5 -3°; C10-C11-C12-N13 -179°; C11-C12-N13-C14 104°; C12-N13-C14-C15 -169°; hydrogen bond O3-H···N13 1.78 Å, 10.67
- 3: O1-C2-O3-H25 -1°; O1-C2-N4-C5 -171°; C10-C11-C12-N13 -175°; C11-C12-N13-C14 -72°; C12-N13-C14-C15 -72°, 16.82
- 4: O1-C2-O3-H25 -2°; O1-C2-N4-C5 -176°; C10-C11-C12-N13 -174°; C11-C12-N13-C14 -159°; C12-N13-C14-C15 -76°; hydrogen bond N13-H···O1 2.23 Å, 18.69
- 5: O1-C2-O3-H25 0°; O1-C2-N4-C5 180°; C10-C11-C12-N13 -56°; C11-C12-N13-C14 -153°; C12-N13-C14-C15 -66°, 19.16

## O=C(O)[C@@H]1C[C@@H]2CCNC[C@H]2C1

- 1: O1-C2-O3-H13 -1°; O1-C2-C4-C5 106°; C5 on C6 equatorial; C12 on C11 equatorial, 0.00
- 2: O1-C2-O3-H13 0°; O1-C2-C4-C5 -112°; C5 on C6 equatorial; C12 on C11 equatorial, 4.77
- 3: O1-C2-O3-H13 -179°; O1-C2-C4-C5 113°; C5 on C6 equatorial; C12 on C11 equatorial, 19.64
- 4: O1-C2-O3-H13 -179°; O1-C2-C4-C5 109°; C5 on C6 equatorial; C12 on C11 equatorial, 21.06
- 5: O1-C2-O3-H13 -1°; O1-C2-C4-C5 103°, 25.01

## C1CCN[C@@H]2CCSCC[C@H]2CC1

- 1: differs in other angles, 0.00
- 2: differs in other angles, 2.05
- 3: differs in other angles, 2.81
- 4: differs in other angles, 3.30
- 5: differs in other angles, 8.34